Electron affinities of radicals, calculated (isolated molecules, 298.15 K, machine-learned potential, ±0.4 kcal/mol)

radical                 anion                    electron affinity (kcal/mol)
CC([O])(O)[Si](C)(C)C   CC([O-])(O)[Si](C)(C)C   44.8
[CH2]S(=O)(=O)C(C)(O)O  [CH2-]S(=O)(=O)C(C)(O)O  60.9
CC(O)(O)C[O]            CC(O)(O)C[O-]            62.4
CC([O])(O)c1ccco1       CC([O-])(O)c1ccco1       62.5
CC([O])(O)c1cccs1       CC([O-])(O)c1cccs1       65.2
CC([O])(O)CO            CC([O-])(O)CO            66.1
CC([O])(O)O             CC([O-])(O)O             69.6
CC([O])(O)F             CC([O-])(O)F             76.4